Geometry (computed, gas phase, Å, at the energy minimum):

**C=C/C=C/C=N/C=O, C6H7NO**

15
C6H7NO
C -0.0279 -0.6951 -0.7175
H -1.0260 -2.5993 -0.4474
H 0.7559 1.6919 0.1486
C 0.4472 2.8970 2.2930
C -0.4819 -1.9950 -1.1634
H -0.7907 -0.7738 1.2613
O 0.2781 3.8144 1.5280
H -0.6038 -3.4339 -2.7074
H 0.5193 -0.0905 -1.4342
N 0.0114 1.5794 2.0740
H 0.9213 3.0288 3.2732
H 0.2855 -1.8681 -3.1251
C -0.2489 -0.2045 0.5169
C -0.2555 -2.4599 -2.3990
C 0.2159 1.1087 0.8990

Rotational constants (GHz): 11.179, 0.666, 0.634

**C=C/C=C/C=N\C=O, C6H7NO**

15
C6H7NO
H 1.0903 2.0652 -0.2558
C 0.9725 1.3745 0.5766
H -0.1390 0.6782 -1.7021
O 0.3473 0.7571 3.4253
N 1.5241 1.7068 1.6812
C -1.0671 -1.2345 -1.2717
C 0.2184 0.1637 0.3020
H -2.1697 -2.3065 -2.7209
H -1.2108 -1.9781 -0.4970
C 1.3833 0.9310 2.8309
H 0.0619 -0.5445 1.1053
H -1.4654 -0.6887 -3.2715
C -1.5963 -1.4224 -2.4875
C -0.2963 -0.0602 -0.9215
H 2.3468 0.5583 3.2067

Rotational constants (GHz): 6.527, 0.819, 0.742

**C=C/C=C/C=N/CCO, C7H11NO**

20
C7H11NO
O 0.5642 -2.1435 3.4777
C -0.1979 0.6651 -2.0774
H -0.2519 -0.6273 4.5356
H -0.2831 1.3277 0.5059
C 0.1412 0.3331 0.3244
H -1.2273 -1.1531 3.1561
H -0.4741 0.7133 -5.5037
H -0.1645 1.0393 2.6751
C -0.2059 -0.9603 3.5003
H 1.4281 0.3157 3.0082
H -0.9661 2.0191 -4.2919
C -0.5434 1.0408 -4.4775
C -0.1243 0.2672 -3.4680
H 0.7840 -2.2967 2.5533
H -0.6180 1.6438 -1.8661
C 0.4234 0.1144 2.6320
C 0.2225 -0.1031 -1.0564
N 0.5494 -0.4023 1.2823
H 0.2960 -0.7099 -3.6758
H 0.6476 -1.0832 -1.2340

Rotational constants (GHz): 7.621, 0.456, 0.440

**C=C/C=C/C=N\CCO, C7H11NO**

20
C7H11NO
C 1.0707 0.7410 4.2782
H 1.4358 1.7175 2.4552
H 0.6059 -0.0887 4.7938
C -0.6317 -0.8991 -0.0075
N -0.8051 -0.9204 -1.2729
H 1.6244 1.4512 4.8731
H 0.0106 0.4877 -4.2089
C 0.2307 -0.0498 2.1134
C 0.1200 0.0710 0.7772
O -1.6972 -0.5360 -3.8631
H -2.0221 -1.1198 -3.1694
C 0.9612 0.8786 2.9505
H -0.2497 -0.8892 2.6073
H 0.8611 0.2665 -1.8544
C -0.1953 0.1173 -2.0964
H -0.7238 1.0614 -1.9409
H -1.1054 -1.6974 0.5617
C -0.3420 -0.3009 -3.5463
H 0.5913 0.9061 0.2754
H 0.2606 -1.1969 -3.7259

Rotational constants (GHz): 8.091, 0.480, 0.461